Acidities (calculated, isolated molecules, 298.15 K, ±0.5 kcal/mol):

**N#CC1CC(=O)N(F)C1**

ion formed	atom	deprotonation enthalpy (kcal/mol)
N#CC1[CH-]C(=O)N(F)C1	C	346.3
N#C[C-]1CC(=O)N(F)C1	C	353.8

**N#CC1CC(=O)N(N)C1**

ion formed	atom	deprotonation enthalpy (kcal/mol)
N#CC1[CH-]C(=O)N(N)C1	C	356.7
N#C[C-]1CC(=O)N(N)C1	C	362.0
N#CC1CC(=O)N([NH-])C1	N	364.3

**N#CC1CNC(=O)C1**

ion formed	atom	deprotonation enthalpy (kcal/mol)
N#CC1C[N-]C(=O)C1	N	348.0
N#CC1[CH-]C(=O)NC1	C	361.0
N#C[C-]1CNC(=O)C1	C	363.8

**N#CN1CC(F)CC1=O**

ion formed	atom	deprotonation enthalpy (kcal/mol)
N#CN1CC(F)[CH-]C1=O	C	341.5